Calculated positions (Å), a relaxed molecule. Atoms in the order of the SMILES, hydrogens last

{"atoms": ["N", "C", "C", "C", "C", "C", "C", "C", "C", "C", "F", "C", "C", "H", "H", "H", "H", "H", "H", "H", "H"],
 "positions": [[-0.003, -1.395, 4.599], [0.643, -0.642, 4.003], [1.466, 0.287, 3.226], [1.911, -0.336, 1.924], [1.598, 0.164, 0.759], [1.255, 0.669, -0.403], [0.039, 0.313, -1.148], [-0.2, 0.905, -2.388], [-1.341, 0.597, -3.122], [-2.236, -0.31, -2.593], [-3.341, -0.615, -3.291], [-2.034, -0.92, -1.366], [-0.892, -0.603, -0.647], [0.891, 1.191, 3.034], [2.329, 0.562, 3.834], [2.507, -1.24, 1.987], [1.912, 1.402, -0.86], [0.512, 1.615, -2.786], [-1.537, 1.049, -4.083], [-2.762, -1.624, -0.991], [-0.718, -1.068, 0.314]]}

SMILES: N#CCC=C=Cc1ccc(F)cc1